A distorted molecule, calculated positions (Å) and forces (eV/Å, ±0.009). Atoms in the order of the SMILES, hydrogens last

**C#CC/C=C/C=C\C=C/S**

Energy above the relaxed shape: 2.611 eV

20
positions, forces
C 1.439 1.319 3.183 0.008 -0.012 0.005
C 1.710 0.221 2.768 -0.039 0.046 -0.024
C 2.034 -1.108 2.257 -0.261 0.377 -0.108
C 1.353 -1.461 0.963 5.393 -5.884 3.553
C 0.570 -0.964 0.174 -4.860 12.583 2.481
C -0.119 -1.069 -0.951 -1.311 -3.121 -4.426
C -1.005 -0.336 -1.662 0.028 0.477 0.412
C -1.526 0.955 -1.276 0.025 -0.027 0.048
C -2.302 1.757 -2.030 -0.015 -0.023 -0.048
S -2.853 1.542 -3.675 -0.006 0.014 -0.003
H 1.210 2.285 3.559 -0.003 -0.002 -0.005
H 1.776 -1.852 3.014 -0.046 -0.017 -0.095
H 3.117 -1.181 2.124 -0.061 -0.021 -0.087
H 1.592 -2.443 0.569 0.856 -0.868 0.594
H 0.279 0.306 0.704 0.643 -3.002 -1.294
H 0.162 -2.041 -1.338 -0.494 -0.425 -1.103
H -1.376 -0.768 -2.584 0.091 -0.045 0.086
H -1.291 1.321 -0.286 0.049 -0.036 0.021
H -2.667 2.685 -1.613 0.000 -0.006 -0.005
H -2.041 0.539 -4.018 0.001 -0.011 -0.005

Bond to hydrogen, length, relaxed length, force on H away from its neighbour:
C1–H11 1.062 1.062 -0.003
C3–H12 1.092 1.092 -0.043
C3–H13 1.094 1.094 -0.048
C4–H14 1.085 1.085 0.759
C5–H15 1.407 1.082 -3.331
C6–H16 1.083 1.083 0.647
C7–H17 1.084 1.084 -0.086
C8–H18 1.081 1.081 0.018
C9–H19 1.081 1.081 -0.007
S10–H20 1.335 1.335 0.010